Geometry (calculated, gas phase, Å, at the energy minimum)

17
C4H10N2S
H -0.616 -1.504 1.377
H 0.831 -2.529 -1.713
H 0.427 2.612 -1.260
C -0.040 1.713 -0.864
C -0.809 0.629 1.145
H 1.675 -2.253 -0.347
H -0.915 0.795 2.217
H -0.905 -1.085 -1.035
C 0.082 -1.021 -0.571
H -1.028 1.609 -1.314
S 0.999 0.315 -1.436
H 0.925 -0.642 1.353
H 0.714 1.973 0.986
H -1.819 0.556 0.734
N 0.739 -2.295 -0.733
C -0.070 -0.686 0.900
N -0.191 1.813 0.561

Structure: N[C@H]1CCNCS1

29
C10H8N6O4S
H 0.716 -3.298 4.602
C 0.226 0.357 0.522
C -1.111 2.044 -3.711
C 0.953 0.601 1.757
C 0.989 0.002 2.999
H -0.397 -0.531 0.481
N 0.376 1.211 -0.422
H 2.086 2.285 1.186
C -1.318 -0.283 -3.423
C -1.549 0.836 -4.224
C -0.711 -0.205 -2.183
O -0.740 -0.903 4.706
N 1.842 1.607 1.889
C -0.267 1.021 -1.650
H -0.134 3.086 -2.102
N 1.880 0.657 3.791
C 1.259 -2.461 4.169
N 2.400 1.633 3.104
H -1.261 2.936 -4.301
O -1.609 -1.556 -3.701
H 1.852 -1.953 4.925
C -0.474 2.126 -2.463
H -2.382 -0.139 -5.629
O -0.614 -1.901 2.436
O -2.146 0.773 -5.436
N -1.130 -2.307 -2.528
S 0.031 -1.343 3.589
N -0.638 -1.510 -1.714
H 1.869 -2.786 3.331

Structure: CS(=O)(=O)c1nn[nH]c1/C=N/c1ccc(O)c2onnc12

14
C5H7ClO
H 0.716 -2.443 1.478
O 1.746 -2.698 -0.239
C -0.050 2.415 -0.043
C -0.286 -0.053 0.278
C 0.816 -2.272 0.393
H -0.818 3.017 -0.529
C -0.295 -1.451 -0.231
Cl -1.832 -2.273 0.217
H 0.912 2.864 -0.290
H -0.193 2.475 1.034
C -0.107 1.002 -0.518
H -0.416 0.076 1.347
H -0.203 -1.494 -1.312
H 0.009 0.833 -1.584

Structure: C/C=C/[C@H](Cl)C=O

14
C5H7ClO
C 1.266 1.275 1.307
H 0.918 0.972 -1.476
H -0.728 0.562 1.109
C -0.988 -1.738 -0.348
Cl -0.662 2.736 0.197
H 0.196 -1.177 -2.106
H -0.426 -2.632 -0.076
H -1.369 -1.294 0.567
C -0.127 -0.808 -1.139
H 1.988 1.993 0.883
C 0.291 0.412 -0.793
H -1.837 -2.066 -0.949
O 1.483 0.671 2.324
C -0.005 1.091 0.501

Structure: C/C=C\[C@H](Cl)C=O

25
C9H14OS
H 1.331 0.854 2.998
C -1.218 -0.031 0.189
H 1.889 1.247 -2.276
H 0.702 2.096 -3.308
C 0.135 0.546 -0.224
H -0.722 -2.923 0.120
C 1.051 0.305 2.098
C -0.150 -0.547 2.387
H -1.129 -3.344 -1.553
H -1.949 0.783 0.182
H 0.093 2.061 1.288
H -0.186 -1.062 3.339
H 0.798 -0.270 -0.524
C 0.844 1.299 -2.585
H 0.262 -2.303 -1.226
H 0.590 0.337 -3.034
H -2.038 -1.270 1.817
C -0.040 1.508 -1.388
O -0.849 2.407 -1.326
C -1.177 -0.672 1.543
C 0.778 1.278 0.958
H 1.703 1.765 0.643
H 1.907 -0.333 1.853
C -0.745 -2.559 -0.905
S -1.880 -1.170 -1.069

Structure: CS[C@H]1C=CCC[C@@H]1C(C)=O